## Enthalpies of homolysis (calculated, gas phase, 298.15 K, some bonds left out, from a machine-learned potential, ±2 kJ/mol)

### O=C(CC1CC1)NCC(F)(F)F

bond  radicals formed                  enthalpy of homolysis (kJ/mol)
C-F   O=C(CC1CC1)NC[C](F)F + [F]       535.2
N-H   O=C(CC1CC1)[N]CC(F)(F)F + [H]    459.8
C-H   O=C(CC1[CH]C1)NCC(F)(F)F + [H]   457.0
C-H   O=C(C[C]1CC1)NCC(F)(F)F + [H]    444.6
C-N   O=[C]CC1CC1 + [NH]CC(F)(F)F      410.9
C-N   [NH]C(=O)CC1CC1 + [CH2]C(F)(F)F  410.0
C-C   [CH2]C(=O)NCC(F)(F)F + [CH]1CC1  401.9
C-H   O=C(CC1CC1)N[CH]C(F)(F)F + [H]   394.7
C-C   [CH2]NC(=O)CC1CC1 + F[C](F)F     389.2
C-H   O=C([CH]C1CC1)NCC(F)(F)F + [H]   383.2
C-C   O=[C]NCC(F)(F)F + [CH2]C1CC1     364.3

### C#CC1CN(Cl)CCO1

bond  radicals formed           enthalpy of homolysis (kJ/mol)
C-H   [C]#CC1CN(Cl)CCO1 + [H]   559.2
C-C   [C]#C + ClN1C[CH]OCC1     502.8
C-H   C#CC1CN(Cl)C[CH]O1 + [H]  411.3
C-H   C#C[C]1CN(Cl)CCO1 + [H]   362.5
Cl-N  C#CC1C[N]CCO1 + [Cl]      243.8